## Conformers (calculated, gas phase, atoms numbered as in the SMILES, hydrogens last, from a machine-learned potential, ±0.1 kcal/mol)

### O=C1OCC[C@@H]1[SiH3]

conformer: shape; energy above the lowest (kcal/mol)
- 1: differs in other angles; 0.00
- 2: differs in other angles; 0.06

### C=C[C@@H](O/C=C/C(=O)OC)C(=O)OC

conformer: shape | energy above the lowest (kcal/mol)
- 1: C1-C2-C3-O4 -1°; C2-C3-O4-C5 -170°; C3-O4-C5-C6 0°; C5-C6-C7-O8 -1°; C6-C7-O9-C10 -180° | 0.00
- 2: C1-C2-C3-O4 133°; C2-C3-O4-C5 -173°; C3-O4-C5-C6 1°; C5-C6-C7-O8 0°; C6-C7-O9-C10 -180° | 0.14
- 3: C1-C2-C3-O4 -2°; C2-C3-O4-C5 -169°; C3-O4-C5-C6 -178°; C5-C6-C7-O8 2°; C6-C7-O9-C10 180° | 1.45
- 4: C1-C2-C3-O4 1°; C2-C3-O4-C5 -167°; C3-O4-C5-C6 -176°; C5-C6-C7-O8 0°; C6-C7-O9-C10 180° | 1.64
- 5: C1-C2-C3-O4 15°; C2-C3-O4-C5 73°; C3-O4-C5-C6 -4°; C5-C6-C7-O8 1°; C6-C7-O9-C10 180° | 2.25

### C=C[C@@H](O/C=C\C(=O)OC)C(=O)OC

- 1: C1-C2-C3-O4 -2°; C2-C3-O4-C5 -171°; C3-O4-C5-C6 176°; C5-C6-C7-O8 -1°; C6-C7-O9-C10 -180° | 0.00
- 2: C1-C2-C3-O4 0°; C2-C3-O4-C5 -168°; C3-O4-C5-C6 179°; C5-C6-C7-O8 -3°; C6-C7-O9-C10 180° | 0.40
- 3: C1-C2-C3-O4 1°; C2-C3-O4-C5 -167°; C3-O4-C5-C6 -178°; C5-C6-C7-O8 177°; C6-C7-O9-C10 180° | 1.07
- 4: C1-C2-C3-O4 10°; C2-C3-O4-C5 66°; C3-O4-C5-C6 -176°; C5-C6-C7-O8 4°; C6-C7-O9-C10 -179° | 1.34
- 5: C1-C2-C3-O4 131°; C2-C3-O4-C5 -175°; C3-O4-C5-C6 178°; C5-C6-C7-O8 179°; C6-C7-O9-C10 180° | 2.11

### CC(=O)[C@@H](C(N)=O)[C@@H](F)[P@@](C)c1cc(F)nnn1

- 1: C1-C2-C4-C5 125°; C2-C4-C5-N6 48°; C4-C5-N6-H23 -15°; C2-C4-C8-F9 61°; C4-C8-P10-C11 -170°; hydrogen bond N6-H···O3 2.05 Å | 0.00
- 2: C1-C2-C4-C5 -78°; C2-C4-C5-N6 -123°; C4-C5-N6-H23 -173°; C2-C4-C8-F9 55°; C4-C8-P10-C11 -169° | 0.53
- 3: C1-C2-C4-C5 129°; C2-C4-C5-N6 45°; C4-C5-N6-H23 -16°; C2-C4-C8-F9 56°; C4-C8-P10-C11 84°; hydrogen bond N6-H···O3 2.01 Å | 2.47
- 4: C1-C2-C4-C5 123°; C2-C4-C5-N6 56°; C4-C5-N6-H23 -172°; C2-C4-C8-F9 55°; C4-C8-P10-C11 177°; hydrogen bond N6-H···O3 2.08 Å | 2.68
- 5: C1-C2-C4-C5 -88°; C2-C4-C5-N6 -80°; C4-C5-N6-H23 18°; C2-C4-C8-F9 50°; C4-C8-P10-C11 -178° | 3.67

### CC(=O)[C@@H](C(N)=O)[C@@H](F)[P@](C)c1cc(F)nnn1

- 1: C1-C2-C4-C5 129°; C2-C4-C5-N6 46°; C4-C5-N6-H23 -14°; C2-C4-C8-F9 58°; C4-C8-P10-C11 -177°; hydrogen bond N6-H···O3 2.03 Å | 0.00
- 2: C1-C2-C4-C5 128°; C2-C4-C5-N6 43°; C4-C5-N6-H23 -11°; C2-C4-C8-F9 65°; C4-C8-P10-C11 -66°; hydrogen bond N6-H···O3 2.04 Å | 0.35
- 3: C1-C2-C4-C5 126°; C2-C4-C5-N6 46°; C4-C5-N6-H23 -177°; C2-C4-C8-F9 62°; C4-C8-P10-C11 -64°; hydrogen bond N6-H···O3 2.05 Å | 1.28
- 4: C1-C2-C4-C5 131°; C2-C4-C5-N6 46°; C4-C5-N6-H23 -174°; C2-C4-C8-F9 51°; C4-C8-P10-C11 79°; hydrogen bond N6-H···O3 1.99 Å | 1.55

### CC(=O)[C@@H](C(N)=O)[C@H](F)[P@@](C)c1cc(F)nnn1

- 1: C1-C2-C4-C5 150°; C2-C4-C5-N6 31°; C4-C5-N6-H23 -9°; C2-C4-C8-F9 -56°; C4-C8-P10-C11 -161°; hydrogen bond N6-H···O3 1.97 Å | 0.00
- 2: C1-C2-C4-C5 171°; C2-C4-C5-N6 20°; C4-C5-N6-H23 -11°; C2-C4-C8-F9 -53°; C4-C8-P10-C11 -161°; hydrogen bond N6-H···O3 1.92 Å | 0.04
- 3: C1-C2-C4-C5 -71°; C2-C4-C5-N6 -92°; C4-C5-N6-H23 173°; C2-C4-C8-F9 176°; C4-C8-P10-C11 74° | 1.86
- 4: C1-C2-C4-C5 54°; C2-C4-C5-N6 59°; C4-C5-N6-H23 19°; C2-C4-C8-F9 -73°; C4-C8-P10-C11 79° | 2.13
- 5: C1-C2-C4-C5 39°; C2-C4-C5-N6 71°; C4-C5-N6-H23 176°; C2-C4-C8-F9 -72°; C4-C8-P10-C11 75° | 2.33